Tautomers, computed (gas phase, 298.15 K, from a machine-learned potential, ±0.5 kcal/mol)

tautomer A            tautomer B            ΔH (A to B) (kcal/mol)  ΔG (A to B) (kcal/mol)  B at equilibrium (%)
O=CC(O)C(O)CF         O=C(CO)C(O)CF         -1.4                    -1.9                    96
O=C(CF)C(O)CO         O=C(CO)C(O)CF         -0.5                    -0.7                    75
OC=C(O)C(O)CF         O=C(CO)C(O)CF         -7.0                    -7.3                    >99
OCC(O)=C(O)CF         O=C(CO)C(O)CF         -9.2                    -9.2                    >99
OC=C(O)C(O)Cc1ccccc1  O=C(CO)C(O)Cc1ccccc1  -8.0                    -7.7                    >99
O=CC(O)C(O)Cc1ccccc1  O=C(CO)C(O)Cc1ccccc1  -1.3                    -1.1                    87
OCC(O)C(O)=Cc1ccccc1  O=C(CO)C(O)Cc1ccccc1  -6.7                    -6.9                    >99
OCC(O)=C(O)Cc1ccccc1  O=C(CO)C(O)Cc1ccccc1  -9.1                    -8.6                    >99